# Conformers, calculated (isolated molecules, atoms numbered as in the SMILES, hydrogens last, ±0.1 kcal/mol)

## C=C[C@H](N/C=C/CC(C)=O)N(C)C

conformer: shape | energy above the lowest (kcal/mol)
- 1: C1-C2-C3-N4 -131°; C2-C3-N4-C5 158°; C3-N4-C5-C6 18°; C5-C6-C7-C8 -113°; C6-C7-C8-C9 77° | 0.00
- 2: C1-C2-C3-N4 -130°; C2-C3-N4-C5 157°; C3-N4-C5-C6 20°; C5-C6-C7-C8 114°; C6-C7-C8-C9 -82° | 0.15
- 3: C1-C2-C3-N4 -134°; C2-C3-N4-C5 58°; C3-N4-C5-C6 144°; C5-C6-C7-C8 -111°; C6-C7-C8-C9 60° | 0.37
- 4: C1-C2-C3-N4 -16°; C2-C3-N4-C5 142°; C3-N4-C5-C6 -13°; C5-C6-C7-C8 -103°; C6-C7-C8-C9 -71° | 1.19
- 5: C1-C2-C3-N4 -19°; C2-C3-N4-C5 -64°; C3-N4-C5-C6 -153°; C5-C6-C7-C8 -117°; C6-C7-C8-C9 55° | 1.32

## C=C[C@H](N/C=C\CC(C)=O)N(C)C

- 1: C1-C2-C3-N4 -134°; C2-C3-N4-C5 179°; C3-N4-C5-C6 168°; C5-C6-C7-C8 -71°; C6-C7-C8-C9 -86°; hydrogen bond N4-H···O10 2.08 Å | 0.00
- 2: C1-C2-C3-N4 148°; C2-C3-N4-C5 148°; C3-N4-C5-C6 170°; C5-C6-C7-C8 -71°; C6-C7-C8-C9 -85°; hydrogen bond N4-H···O10 2.13 Å | 0.28
- 3: C1-C2-C3-N4 -111°; C2-C3-N4-C5 -64°; C3-N4-C5-C6 163°; C5-C6-C7-C8 -70°; C6-C7-C8-C9 -85°; hydrogen bond N4-H···O10 2.08 Å | 0.79
- 4: C1-C2-C3-N4 102°; C2-C3-N4-C5 144°; C3-N4-C5-C6 171°; C5-C6-C7-C8 -70°; C6-C7-C8-C9 -85°; hydrogen bond N4-H···O10 2.11 Å | 2.02
- 5: C1-C2-C3-N4 -15°; C2-C3-N4-C5 145°; C3-N4-C5-C6 174°; C5-C6-C7-C8 -101°; C6-C7-C8-C9 73° | 2.79